Computed acidities (isolated molecules, 298.15 K, ±0.5 kcal/mol)

CCCC1CNCCC1(C)N:

ion formed: atom, deprotonation enthalpy (kcal/mol)
CCCC1C[N-]CCC1(C)N: N, 387.8
CCCC1CNCCC1(C)[NH-]: N, 390.1

CCCC(C)C(C)=O:

[CH2-]C(=O)C(C)CCC: C, 365.3
CCC[C-](C)C(C)=O: C, 368.9

CC(=O)Nc1cnsc1:

CC(=O)[N-]c1cnsc1: N, 341.5
[CH2-]C(=O)Nc1cnsc1: C, 364.0

C=Cc1cccc(C(=O)OCC#N)c1:

C=Cc1cccc(C(=O)O[CH-]C#N)c1: C, 360.4

C(#CC1NCCCC1OCc1ccccc1)C1CCOC1:

C(#CC1[N-]CCCC1OCc1ccccc1)C1CCOC1: N, 380.0

CS(=O)(=O)CC=CC(=O)CC1CC1:

CS(=O)(=O)[CH-]C=CC(=O)CC1CC1: C, 333.8
CS(=O)(=O)CC=CC(=O)[CH-]C1CC1: C, 343.1
[CH2-]S(=O)(=O)CC=CC(=O)CC1CC1: C, 358.4

COCOC(=O)C(N)C#N:

COCOC(=O)[C-](N)C#N: C, 338.7
COCOC(=O)C([NH-])C#N: N, 366.0

C=C(C)CC(=O)C=C(O)c1cccs1:

C=C(C)CC(=O)C=C([O-])c1cccs1: O, 336.6
C=C(C)[CH-]C(=O)C=C(O)c1cccs1: C, 342.8

SCC=Cc1cccc(S)c1:

[S-]c1cccc(C=CCS)c1: S, 335.8
[S-]CC=Cc1cccc(S)c1: S, 344.1